**Calculated isomers (isolated molecules, 298.15 K)**

**C13H19NO2Si (±3 kJ/mol)**

isomer,relative enthalpy (kJ/mol)
C=C[C@H]1Cc2cc([Si](C)(C)C)ncc2C1(O)O,245
C[Si](C)(C)C(=O)/C=C/[C@H](O)c1ccc(N)cc1,291
COc1ccc(/C=N/C(=O)C[Si](C)(C)C)cc1,246
C[Si](C)(C)OC(=O)N1CCc2ccccc2C1,0
C[Si](C)(C)CC(=O)O/N=C\Cc1ccccc1,319
C[Si](C)(C)[C@H](O)/C=C/C(=O)c1ccc(N)cc1,256
COc1ccc(CC(=O)/N=C\[Si](C)(C)C)cc1,298
C[Si](C)(C)CC(=O)C(=O)Cc1ccc(N)cc1,187

**C5H10N2O3 (±1.9 kJ/mol)**

isomer,relative enthalpy (kJ/mol)
CCNC(=O)NOC(C)=O,178
CCCOC(=N)C[N+](=O)[O-],419
CNC(=O)NCOC(C)=O,32
CO[C@]1(C=O)C[C@]1(N)NO,442
CC(C)(CC(N)=O)[N+](=O)[O-],292
CC(=O)N[C@H](CN)C(=O)O,18
NC(=O)C/C(CCO)=N\O,220
CC(=O)NCC(=O)NCO,42
NC(=O)C[C@H](N)CC(=O)O,0
C/N=C(\COC)C[N+](=O)[O-],505
CC(=O)NCCC[N+](=O)[O-],326
NCCC(=O)OCC(N)=O,52

**C16H21N3O4 (±1.4 kJ/mol)**

isomer,relative enthalpy (kJ/mol)
O[C@H](c1cncc2c1CCOC2)[C@H]1N[C@H]2[C@@H]1NC[C@H]1OCO[C@@H]21,0
O[C@H](c1cncc2c1CCOC2)[C@H]1N[C@H]2[C@@H]1NC[C@@H]1OCO[C@@H]21,28
O[C@H](c1cncc2c1CCOC2)[C@H]1N[C@@H]2[C@H]1NC[C@H]1OCO[C@H]21,36
O[C@H](c1cncc2c1CCOC2)[C@H]1N[C@H]2[C@@H]1NC[C@@H]1OCO[C@H]21,4